## Conformers of CC(=O)C/C=C(\C)NC(C)=O (calculated, gas phase, atoms numbered as in the SMILES, hydrogens last, ±0.1 kcal/mol)

{"conformer": "1", "shape": "C1-C2-C4-C5 72°; C2-C4-C5-C6 79°; C5-C6-N8-C9 2°; C6-N8-C9-C10 -178°", "delta_e_kcal_per_mol": 0.00}
{"conformer": "2", "shape": "C1-C2-C4-C5 79°; C2-C4-C5-C6 -104°; C5-C6-N8-C9 179°; C6-N8-C9-C10 -177°", "delta_e_kcal_per_mol": 1.71}